Bond dissociation enthalpies (calculated, gas phase, 298.15 K, ±1.9 kJ/mol):

COC(=O)NCC=O

{"bond": "N-H", "radicals_formed": "COC(=O)[N]CC=O + [H]", "bond_dissociation_enthalpy_kj_per_mol": 458.7}
{"bond": "C-N", "radicals_formed": "CO[C]=O + [NH]CC=O", "bond_dissociation_enthalpy_kj_per_mol": 427.6}
{"bond": "C-O", "radicals_formed": "C[O] + O=[C]NCC=O", "bond_dissociation_enthalpy_kj_per_mol": 417.9}
{"bond": "C-H", "radicals_formed": "[CH2]OC(=O)NCC=O + [H]", "bond_dissociation_enthalpy_kj_per_mol": 415.1}
{"bond": "C-H", "radicals_formed": "COC(=O)NC[C]=O + [H]", "bond_dissociation_enthalpy_kj_per_mol": 379.7}
{"bond": "C-N", "radicals_formed": "COC([NH])=O + [CH2]C=O", "bond_dissociation_enthalpy_kj_per_mol": 374.0}
{"bond": "C-O", "radicals_formed": "[CH3] + [O]C(=O)NCC=O", "bond_dissociation_enthalpy_kj_per_mol": 368.5}
{"bond": "C-H", "radicals_formed": "COC(=O)N[CH]C=O + [H]", "bond_dissociation_enthalpy_kj_per_mol": 331.9}
{"bond": "C-C", "radicals_formed": "[CH2]NC(=O)OC + [CH]=O", "bond_dissociation_enthalpy_kj_per_mol": 324.9}

COC(=O)NCCN

{"bond": "N-H", "radicals_formed": "COC(=O)[N]CCN + [H]", "bond_dissociation_enthalpy_kj_per_mol": 452.2}
{"bond": "C-N", "radicals_formed": "CO[C]=O + [NH]CCN", "bond_dissociation_enthalpy_kj_per_mol": 426.8}
{"bond": "N-H", "radicals_formed": "COC(=O)NCC[NH] + [H]", "bond_dissociation_enthalpy_kj_per_mol": 417.7}
{"bond": "C-O", "radicals_formed": "C[O] + NCCN[C]=O", "bond_dissociation_enthalpy_kj_per_mol": 413.9}
{"bond": "C-H", "radicals_formed": "[CH2]OC(=O)NCCN + [H]", "bond_dissociation_enthalpy_kj_per_mol": 413.3}
{"bond": "C-N", "radicals_formed": "COC([NH])=O + [CH2]CN", "bond_dissociation_enthalpy_kj_per_mol": 409.8}
{"bond": "C-H", "radicals_formed": "COC(=O)N[CH]CN + [H]", "bond_dissociation_enthalpy_kj_per_mol": 387.3}
{"bond": "C-H", "radicals_formed": "COC(=O)NC[CH]N + [H]", "bond_dissociation_enthalpy_kj_per_mol": 382.6}
{"bond": "C-N", "radicals_formed": "[CH2]CNC(=O)OC + [NH2]", "bond_dissociation_enthalpy_kj_per_mol": 367.0}
{"bond": "C-O", "radicals_formed": "[CH3] + NCCNC([O])=O", "bond_dissociation_enthalpy_kj_per_mol": 362.8}
{"bond": "C-C", "radicals_formed": "[CH2]NC(=O)OC + [CH2]N", "bond_dissociation_enthalpy_kj_per_mol": 325.8}

COC(=O)NCCl

{"bond": "N-H", "radicals_formed": "COC(=O)[N]CCl + [H]", "bond_dissociation_enthalpy_kj_per_mol": 461.3}
{"bond": "C-N", "radicals_formed": "CO[C]=O + [NH]CCl", "bond_dissociation_enthalpy_kj_per_mol": 425.6}
{"bond": "C-O", "radicals_formed": "C[O] + O=[C]NCCl", "bond_dissociation_enthalpy_kj_per_mol": 424.1}
{"bond": "C-H", "radicals_formed": "[CH2]OC(=O)NCCl + [H]", "bond_dissociation_enthalpy_kj_per_mol": 417.4}
{"bond": "C-H", "radicals_formed": "COC(=O)N[CH]Cl + [H]", "bond_dissociation_enthalpy_kj_per_mol": 400.8}
{"bond": "C-N", "radicals_formed": "COC([NH])=O + [CH2]Cl", "bond_dissociation_enthalpy_kj_per_mol": 399.6}
{"bond": "C-O", "radicals_formed": "[CH3] + [O]C(=O)NCCl", "bond_dissociation_enthalpy_kj_per_mol": 373.5}
{"bond": "C-Cl", "radicals_formed": "[CH2]NC(=O)OC + [Cl]", "bond_dissociation_enthalpy_kj_per_mol": 331.1}

COC(=O)NCF

{"bond": "N-H", "radicals_formed": "COC(=O)[N]CF + [H]", "bond_dissociation_enthalpy_kj_per_mol": 463.5}
{"bond": "C-F", "radicals_formed": "[CH2]NC(=O)OC + [F]", "bond_dissociation_enthalpy_kj_per_mol": 462.2}
{"bond": "C-N", "radicals_formed": "COC([NH])=O + [CH2]F", "bond_dissociation_enthalpy_kj_per_mol": 426.8}
{"bond": "C-N", "radicals_formed": "CO[C]=O + [NH]CF", "bond_dissociation_enthalpy_kj_per_mol": 424.8}
{"bond": "C-O", "radicals_formed": "C[O] + O=[C]NCF", "bond_dissociation_enthalpy_kj_per_mol": 422.8}
{"bond": "C-H", "radicals_formed": "COC(=O)N[CH]F + [H]", "bond_dissociation_enthalpy_kj_per_mol": 417.6}
{"bond": "C-H", "radicals_formed": "[CH2]OC(=O)NCF + [H]", "bond_dissociation_enthalpy_kj_per_mol": 417.3}
{"bond": "C-O", "radicals_formed": "[CH3] + [O]C(=O)NCF", "bond_dissociation_enthalpy_kj_per_mol": 372.2}

COC(=O)NCN(C)C

{"bond": "N-H", "radicals_formed": "COC(=O)[N]CN(C)C + [H]", "bond_dissociation_enthalpy_kj_per_mol": 448.9}
{"bond": "C-N", "radicals_formed": "CO[C]=O + CN(C)C[NH]", "bond_dissociation_enthalpy_kj_per_mol": 426.6}
{"bond": "C-O", "radicals_formed": "C[O] + CN(C)CN[C]=O", "bond_dissociation_enthalpy_kj_per_mol": 412.6}
{"bond": "C-H", "radicals_formed": "[CH2]OC(=O)NCN(C)C + [H]", "bond_dissociation_enthalpy_kj_per_mol": 412.5}
{"bond": "C-H", "radicals_formed": "COC(=O)N[CH]N(C)C + [H]", "bond_dissociation_enthalpy_kj_per_mol": 393.3}
{"bond": "C-H", "radicals_formed": "[CH2]N(C)CNC(=O)OC + [H]", "bond_dissociation_enthalpy_kj_per_mol": 383.1}
{"bond": "C-N", "radicals_formed": "COC([NH])=O + [CH2]N(C)C", "bond_dissociation_enthalpy_kj_per_mol": 378.1}
{"bond": "C-O", "radicals_formed": "[CH3] + CN(C)CNC([O])=O", "bond_dissociation_enthalpy_kj_per_mol": 363.3}
{"bond": "C-N", "radicals_formed": "C[N]CNC(=O)OC + [CH3]", "bond_dissociation_enthalpy_kj_per_mol": 332.4}
{"bond": "C-N", "radicals_formed": "[CH2]NC(=O)OC + C[N]C", "bond_dissociation_enthalpy_kj_per_mol": 317.7}

COC(=O)NCO

{"bond": "N-H", "radicals_formed": "COC(=O)[N]CO + [H]", "bond_dissociation_enthalpy_kj_per_mol": 456.7}
{"bond": "O-H", "radicals_formed": "COC(=O)NC[O] + [H]", "bond_dissociation_enthalpy_kj_per_mol": 449.9}
{"bond": "C-N", "radicals_formed": "CO[C]=O + [NH]CO", "bond_dissociation_enthalpy_kj_per_mol": 431.1}
{"bond": "C-O", "radicals_formed": "C[O] + O=[C]NCO", "bond_dissociation_enthalpy_kj_per_mol": 422.8}
{"bond": "C-H", "radicals_formed": "[CH2]OC(=O)NCO + [H]", "bond_dissociation_enthalpy_kj_per_mol": 416.4}
{"bond": "C-N", "radicals_formed": "COC([NH])=O + [CH2]O", "bond_dissociation_enthalpy_kj_per_mol": 412.1}
{"bond": "C-H", "radicals_formed": "COC(=O)N[CH]O + [H]", "bond_dissociation_enthalpy_kj_per_mol": 405.9}
{"bond": "C-O", "radicals_formed": "[CH2]NC(=O)OC + [OH]", "bond_dissociation_enthalpy_kj_per_mol": 391.2}
{"bond": "C-O", "radicals_formed": "[CH3] + [O]C(=O)NCO", "bond_dissociation_enthalpy_kj_per_mol": 372.3}